Computed geometry (gas phase, Å, at the energy minimum):

CC[C@@H](O)CCN, C5H13NO:

Rotational constants (GHz): 5.948, 1.354, 1.185

20
CC[C@@H](O)CCN C5H13NO
C 0.21 -0.01 0.36
H 1.18 -0.86 -2.06
C 0.20 -0.38 -2.16
H 0.72 1.42 -1.15
H 1.20 -0.49 0.38
H -0.36 -0.30 3.06
C 0.40 0.44 2.84
H 0.37 1.21 3.61
H 0.19 0.15 -3.11
H -1.72 -1.07 -2.33
O -0.79 -0.97 0.66
H 1.38 -0.04 2.89
H -0.61 -2.17 -2.79
H -0.80 1.54 1.42
H 0.93 1.80 1.24
H -0.90 -1.50 -0.15
N -0.81 -1.45 -2.10
C 0.17 1.04 1.46
H -1.00 1.04 -1.06
C 0.01 0.60 -1.02

CC[C@@H](O)CF, C4H9FO:

Rotational constants (GHz): 7.925, 1.922, 1.671

15
CC[C@@H](O)CF C4H9FO
H 1.32 -1.65 -1.21
H 1.27 1.45 1.33
H -0.82 0.54 -1.28
O 1.03 1.17 0.45
C -1.06 0.51 1.43
C 0.82 -0.80 -1.67
H -1.08 -1.10 -0.71
H -1.56 1.38 0.99
F -0.58 0.90 2.68
H 1.56 -0.01 -1.79
H -1.76 -0.30 1.58
H 0.61 -0.76 1.07
C 0.11 0.09 0.58
H 0.48 -1.10 -2.65
C -0.33 -0.32 -0.81

CC[C@@H](O)CO, C4H10O2:

Rotational constants (GHz): 7.951, 1.968, 1.708

16
CC[C@@H](O)CO C4H10O2
H 1.38 0.87 0.52
C 0.64 0.87 -0.28
H -1.64 0.72 1.27
H -0.29 -0.12 2.08
C -1.03 -0.18 1.27
O 0.47 -1.49 -0.07
C 1.33 0.79 -1.64
H 0.07 1.80 -0.20
H -0.12 -2.19 0.24
C -0.30 -0.30 -0.05
H -2.15 -1.41 2.29
H 0.60 0.81 -2.45
H 2.01 1.63 -1.78
H 1.90 -0.13 -1.72
H -1.05 -0.33 -0.85
O -1.83 -1.35 1.39

CC[C@@H](O)Cc1ccc(F)cc1, C10H13FO:

Rotational constants (GHz): 2.738, 0.389, 0.376

25
CC[C@@H](O)Cc1ccc(F)cc1 C10H13FO
H 0.95 3.22 -2.11
H -0.56 3.84 -2.79
H -1.84 2.04 -1.62
H 0.09 -4.18 0.11
C -0.46 -2.09 0.17
H 0.57 0.11 2.52
F 1.61 -4.25 2.19
C 0.19 -3.24 0.62
H -1.15 1.08 1.12
C -1.00 0.36 0.31
H -0.04 0.33 -1.61
C 0.47 -0.83 1.98
H 0.04 2.26 -3.28
C -0.17 1.04 -0.78
C -0.05 2.94 -2.43
H 1.75 -1.93 3.33
H 1.54 0.63 0.06
C 1.13 -1.96 2.45
H -0.93 3.00 -0.46
O 1.11 1.42 -0.28
H -1.09 -2.15 -0.71
H -1.98 0.11 -0.10
C 0.98 -3.15 1.75
C -0.83 2.30 -1.30
C -0.34 -0.88 0.84

CC[C@@H](O)Cc1ccc([N+](=O)[O-])cc1, C10H13NO3:

Rotational constants (GHz): 2.134, 0.268, 0.259

27
CC[C@@H](O)Cc1ccc([N+](=O)[O-])cc1 C10H13NO3
H 0.19 5.09 0.98
C -0.62 -3.17 -0.68
C -0.25 -1.52 1.01
O -1.94 -5.02 -0.29
H 0.32 -2.87 -2.57
H 1.60 3.20 0.14
H -0.41 -1.16 2.01
C 0.14 1.67 0.35
C 1.13 0.53 0.55
H 1.38 -0.73 -1.85
C -0.27 4.15 0.67
C 0.17 -2.48 -1.58
C 0.73 3.00 0.77
C -0.84 -2.72 0.61
H -0.67 0.99 -1.29
N -1.24 -4.43 -1.10
H 1.41 0.49 1.60
H -1.13 3.97 1.31
H 1.09 2.90 1.80
H -0.76 1.47 0.95
C 0.55 -0.79 0.13
O -0.23 1.80 -1.02
H -0.62 4.26 -0.35
C 0.75 -1.28 -1.17
H 2.03 0.75 -0.04
H -1.46 -3.29 1.28
O -1.03 -4.81 -2.24

CC[C@@H](O)S(C)(=O)=O, C4H10O3S:

Rotational constants (GHz): 2.864, 1.234, 1.113

18
CC[C@@H](O)S(C)(=O)=O C4H10O3S
H 1.04 -0.42 3.10
C 0.24 0.06 1.15
S -0.53 0.86 -1.40
O -0.74 2.21 -0.97
C 0.68 0.10 -0.30
H 1.54 0.76 -0.42
H -0.12 1.05 1.42
O 0.95 -1.20 -0.75
H -2.69 0.27 -1.93
C 1.37 -0.38 2.06
H 1.73 -1.37 1.79
C -2.01 -0.07 -1.15
H -0.60 -0.64 1.24
H 1.19 -1.14 -1.68
H -1.79 -1.12 -1.27
O -0.05 0.58 -2.73
H 2.21 0.32 2.01
H -2.42 0.15 -0.17